**Reaction thermochemistry, calculated (isolated molecules, 298.15 K, from a machine-learned potential, ±0.6 kcal/mol)**

| reaction | heat of reaction (kcal/mol) | Gibbs energy of reaction (kcal/mol) |
| --- | --- | --- |
| CCCC=CCBr + methane (C) ⇌ bromomethane (CBr) + CC=CCCC | 4.2 | 2.7 |
| CCCC=CCBr + ammonia (N) ⇌ CCCC=CCN + hydrogen bromide (Br) | 6.0 | 6.3 |
| CCCC=CCC(C)C + hydrogen chloride (Cl) ⇌ CCCCC(Cl)CC(C)C | -15.6 | -4.7 |
| CCCC=CCC(C)C + hydrogen ([H][H]) ⇌ CCCCCCC(C)C | -26.6 | -17.9 |
| CCCC=CCC=O + hydrogen ([H][H]) ⇌ CCCCCCC=O | -28.2 | -18.3 |
| CCCC=CCC=O + hydroxylamine (NO) ⇌ CCCC=CCC=NO + water (O) | -13.2 | -11.5 |
| CCCC=CCC=[N+]=[N-] + water (O) ⇌ CCCC=CCCO + nitrogen (N#N) | -58.6 | -57.5 |
| CCCC=CCC=[N+]=[N-] + methane (C) ⇌ C=CCC=[N+]=[N-] + butane (CCCC) | 5.3 | 3.5 |
| CCCC=CCN(C)C + methane (C) ⇌ CC=CCN(C)C + propane (CCC) | 2.7 | 0.9 |
| CCCC=CCN(C)C + hydrogen chloride (Cl) ⇌ CCCC(Cl)CCN(C)C | -15.9 | -4.6 |
| CCCC=CCN=[N+]=[N-] + hydrogen bromide (Br) ⇌ CCCC(Br)CCN=[N+]=[N-] | -18.0 | -6.9 |
| CCCC=CCN=[N+]=[N-] + methane (C) ⇌ C=CCCC + CCN=[N+]=[N-] | 5.1 | 2.7 |
| CCCC=CCOC + 1,3-butadiene (C=CC=C) ⇌ CCCC1CC=CCC1COC | -38.9 | -23.4 |
| CCCC=CCOC + bromine (BrBr) ⇌ CCCC(Br)C(Br)COC | -30.1 | -18.0 |
| CCCC=CCOOC + hydrogen bromide (Br) ⇌ CCCC(Br)CCOOC | -17.4 | -6.3 |
| CCCC=CCOOC + bromine (BrBr) ⇌ CCCC(Br)C(Br)COOC | -27.6 | -15.3 |
| CCCC=CCS + chlorine (ClCl) ⇌ CCC(Cl)C=CCS + hydrogen chloride (Cl) | -31.1 | -30.2 |
| CCCC=CCS + water (O) ⇌ CCCCC(O)CS | -11.0 | 0.4 |
| CN(C)CC=CCBr + ammonia (N) ⇌ CN(C)CC=CCN + hydrogen bromide (Br) | 5.9 | 6.3 |
| CN(C)CC=CCBr + methane (C) ⇌ CC=CCBr + trimethylamine (CN(C)C) | 3.7 | 2.1 |
| CN(C)CC=CCC#N + water (O) ⇌ CN(C)CCC(O)CC#N | -14.4 | -1.9 |
| CN(C)CC=CCC#N + hydrogen chloride (Cl) ⇌ CN(C)CC(Cl)CCC#N | -15.6 | -4.2 |
| CN(C)CC=CCCN + chlorine (ClCl) ⇌ CN(C)CC=CCC(N)Cl + hydrogen chloride (Cl) | -36.5 | -35.5 |
| CN(C)CC=CCCN + hydrogen bromide (Br) ⇌ CN(C)CC(Br)CCCN | -16.0 | -4.9 |